Bonds broken and formed (calculated, gas phase, 298.15 K, bond dissociation enthalpies in kcal/mol, ±0.6 kcal/mol):

CN(C)c1cccc(C(=O)CC(F)(F)F)c1 + hydrogen ([H][H]) -> O=CCC(F)(F)F + dimethylaminobenzene (CN(C)c1ccccc1): ΔH 1.1 kcal/mol
  broken: C-C in CN(C)c1cccc(C(=O)CC(F)(F)F)c1 99.1, H-H in hydrogen ([H][H]) 104.1
  formed: C-H in O=CCC(F)(F)F 90.0, C-H in dimethylaminobenzene (CN(C)c1ccccc1) 112.1

CN(C)c1cccc(C(=O)CC(N)=O)c1 + water (O) -> CN(C)c1cccc(O)c1 + NC(=O)CC=O: ΔH 17.2 kcal/mol
  broken: C-C in CN(C)c1cccc(C(=O)CC(N)=O)c1 100.2, O-H in water (O) 118.6
  formed: C-O in CN(C)c1cccc(O)c1 111.4, C-H in NC(=O)CC=O 90.2

CN(C)c1cccc(C(=O)CC=O)c1 + water (O) -> CN(C)c1cccc(C(=O)CC(=O)O)c1 + hydrogen ([H][H]): ΔH -5.8 kcal/mol
  broken: C-H in CN(C)c1cccc(C(=O)CC=O)c1 89.7, O-H in water (O) 118.6
  formed: C-O in CN(C)c1cccc(C(=O)CC(=O)O)c1 110.0, H-H in hydrogen ([H][H]) 104.1